Bond lengths and angles of O=CC=C=CCCO (calculated, gas phase, atoms numbered as in the SMILES, hydrogens last)

bond: length (Å)
O1=C2: 1.213
C2-C3: 1.477
C3=C4: 1.316
C4=C5: 1.303
C5-C6: 1.505
C6-C7: 1.530
C7-O8: 1.406

angle: value (degrees)
O1-C2-C3: 124.2
C2-C3-C4: 119.0
C3-C4-C5: 172.9
C4-C5-C6: 123.0
C5-C6-C7: 110.0
C6-C7-O8: 112.4